Electron affinities of radicals, calculated (isolated molecules, 298.15 K, from a machine-learned potential, ±0.5 kcal/mol):

radical	anion	electron affinity (kcal/mol)
CN(C)C[N]C(=O)C(N)CO	CN(C)C[N-]C(=O)C(N)CO	75.6
CN(C)CNC(=O)[C](N)CO	CN(C)CNC(=O)[C-](N)CO	33.6